## Vibrations (computed, gas phase, harmonic)

### NC[C@H](F)c1ccc(Cl)cc1, C8H9ClFN

Frequencies (harmonic, cm-1): 35, 64, 119, 167, 192, 262, 294, 312, 328, 408, 417, 472, 515, 605, 639, 704, 750, 810, 839, 846, 877, 884, 958, 968, 987, 1035, 1068, 1120, 1124, 1146, 1184, 1197, 1239, 1308, 1325, 1327, 1370, 1394, 1410, 1436, 1482, 1533, 1622, 1650, 1669, 3046, 3059, 3104, 3174, 3206, 3213, 3220, 3505, 3591
Zero-point energy: 414.0 kJ/mol
Entropy at 298.15 K (vibrations below 60 cm^-1 counted as 60): 422.5 J/(mol K)
Rotational constants (GHz): 2.391, 0.448, 0.434

### N#CN(c1cc(CO)ncc1NO)S(=O)(=O)c1cnccn1, C11H10N6O4S

Frequencies (harmonic, cm-1): 16, 31, 34, 65, 72, 89, 111, 123, 142, 162, 181, 197, 208, 231, 267, 275, 311, 317, 363, 379, 401, 416, 422, 434, 453, 472, 490, 516, 519, 562, 585, 609, 622, 632, 664, 716, 746, 761, 769, 787, 848, 873, 876, 904, 924, 968, 985, 1004, 1031, 1035, 1040, 1060, 1112, 1122, 1155, 1190, 1203, 1217, 1237, 1241, 1268, 1275, 1308, 1320, 1321, 1342, 1390, 1416, 1423, 1462, 1471, 1490, 1500, 1515, 1536, 1577, 1610, 1616, 1649, 2287, 3012, 3044, 3158, 3187, 3202, 3214, 3222, 3524, 3714, 3740
Zero-point energy: 592.0 kJ/mol
Entropy at 298.15 K (vibrations below 60 cm^-1 counted as 60): 601.7 J/(mol K)
Rotational constants (GHz): 0.425, 0.199, 0.196

### C1CC[C@H]2CCNC[C@]2(S[C@@H]2OCCS2)CC1, C13H23NOS2

Frequencies (harmonic, cm-1): 46, 68, 85, 112, 133, 144, 161, 173, 190, 255, 262, 274, 290, 303, 332, 365, 381, 383, 433, 472, 481, 504, 518, 553, 566, 572, 634, 688, 724, 742, 772, 810, 828, 843, 860, 872, 903, 915, 932, 958, 961, 985, 995, 1001, 1012, 1022, 1046, 1063, 1084, 1096, 1100, 1122, 1124, 1158, 1172, 1190, 1192, 1212, 1216, 1230, 1241, 1248, 1257, 1275, 1303, 1303, 1312, 1328, 1337, 1351, 1359, 1369, 1378, 1383, 1386, 1390, 1395, 1400, 1403, 1412, 1477, 1480, 1485, 1488, 1491, 1492, 1497, 1502, 1504, 1510, 1511, 2974, 3002, 3012, 3013, 3014, 3019, 3020, 3021, 3027, 3027, 3037, 3054, 3064, 3067, 3071, 3073, 3074, 3083, 3088, 3114, 3127, 3138, 3527
Zero-point energy: 929.7 kJ/mol
Entropy at 298.15 K (vibrations below 60 cm^-1 counted as 60): 528.7 J/(mol K)
Rotational constants (GHz): 0.604, 0.342, 0.260

### C1CC[C@H]2CCNC[C@@]2(S[C@H]2OCCS2)CC1, C13H23NOS2

Frequencies (harmonic, cm-1): 40, 55, 72, 94, 113, 132, 159, 189, 198, 224, 249, 271, 280, 318, 346, 360, 385, 413, 431, 446, 474, 520, 528, 538, 590, 596, 658, 721, 735, 767, 787, 789, 816, 827, 868, 879, 886, 897, 940, 952, 968, 977, 981, 992, 1012, 1034, 1044, 1073, 1083, 1091, 1098, 1106, 1134, 1156, 1169, 1173, 1183, 1198, 1202, 1231, 1238, 1246, 1253, 1263, 1297, 1306, 1317, 1331, 1333, 1342, 1351, 1368, 1371, 1379, 1389, 1392, 1393, 1398, 1405, 1430, 1480, 1484, 1489, 1489, 1491, 1493, 1506, 1507, 1510, 1515, 1523, 2941, 2968, 2994, 3023, 3027, 3029, 3031, 3041, 3047, 3048, 3058, 3068, 3075, 3076, 3079, 3083, 3084, 3094, 3104, 3127, 3136, 3141, 3522
Zero-point energy: 930.3 kJ/mol
Entropy at 298.15 K (vibrations below 60 cm^-1 counted as 60): 535.2 J/(mol K)
Rotational constants (GHz): 0.689, 0.264, 0.224

### C1CC[C@H]2CCNC[C@@]2(S[C@@H]2OCCS2)CC1, C13H23NOS2

Frequencies (harmonic, cm-1): 38, 47, 79, 103, 126, 136, 164, 179, 198, 210, 242, 262, 310, 321, 352, 358, 389, 420, 424, 447, 460, 521, 527, 561, 585, 601, 648, 720, 752, 760, 775, 784, 808, 846, 868, 871, 890, 910, 924, 952, 962, 972, 977, 997, 1019, 1023, 1045, 1055, 1082, 1089, 1101, 1119, 1138, 1155, 1169, 1173, 1187, 1194, 1197, 1227, 1244, 1248, 1255, 1273, 1294, 1299, 1321, 1326, 1337, 1342, 1347, 1364, 1377, 1383, 1386, 1388, 1401, 1406, 1409, 1427, 1477, 1482, 1485, 1486, 1493, 1493, 1500, 1507, 1508, 1510, 1514, 2929, 2944, 2987, 3020, 3022, 3027, 3034, 3038, 3039, 3041, 3057, 3062, 3069, 3077, 3080, 3082, 3088, 3100, 3109, 3118, 3129, 3142, 3541
Zero-point energy: 929.9 kJ/mol
Entropy at 298.15 K (vibrations below 60 cm^-1 counted as 60): 532.8 J/(mol K)
Rotational constants (GHz): 0.642, 0.283, 0.228